Enthalpies of homolysis, calculated (gas phase, 298.15 K, some bonds left out, ±2 kJ/mol)

C=Cc1ccncc1C(C)=O

| bond | radicals formed | enthalpy of homolysis (kJ/mol) |
| --- | --- | --- |
| C-H | C=Cc1[c]cncc1C(C)=O + [H] (hydrogen atom) | 473 |
| C-C | [CH]=C (vinyl radical) + CC(=O)c1[c]ccnc1 | 470 |
| C-H | [CH]=Cc1ccncc1C(C)=O + [H] (hydrogen atom) | 464 |
| C-H | C=Cc1c[c]ncc1C(C)=O + [H] (hydrogen atom) | 451 |
| C-H | C=Cc1ccn[c]c1C(C)=O + [H] (hydrogen atom) | 442 |
| C-H | C=[C]c1ccncc1C(C)=O + [H] (hydrogen atom) | 427 |
| C-H | [CH2]C(=O)c1cnccc1C=C + [H] (hydrogen atom) | 402 |
| C-C | C=Cc1[c]cncc1 + C[C]=O (acetyl radical) | 395 |
| C-C | C=Cc1ccncc1[C]=O + [CH3] (methyl radical) | 348 |

O=C(O)COC(=O)c1cccc(O)c1

| bond | radicals formed | enthalpy of homolysis (kJ/mol) |
| --- | --- | --- |
| C-H | O=C(O)COC(=O)c1[c]ccc(O)c1 + [H] (hydrogen atom) | 480 |
| C-H | O=C(O)COC(=O)c1[c]c(O)ccc1 + [H] (hydrogen atom) | 480 |
| C-H | O=C(O)COC(=O)c1cc[c]c(O)c1 + [H] (hydrogen atom) | 477 |
| C-H | O=C(O)COC(=O)c1c[c]cc(O)c1 + [H] (hydrogen atom) | 473 |
| C-O | O=C(O)COC(=O)c1c[c]ccc1 + [OH] (hydroxyl radical) | 468 |
| O-H | [O]C(=O)COC(=O)c1cccc(O)c1 + [H] (hydrogen atom) | 466 |
| C-C | O=[C]OCC(=O)O + Oc1c[c]ccc1 | 458 |
| C-O | O=[C]COC(=O)c1cccc(O)c1 + [OH] (hydroxyl radical) | 457 |
| C-O | [O]CC(=O)O + O=[C]c1cccc(O)c1 | 423 |
| C-H | O=C(O)[CH]OC(=O)c1cccc(O)c1 + [H] (hydrogen atom) | 385 |
| C-C | O=[C]O + [CH2]OC(=O)c1cccc(O)c1 | 374 |
| O-H | [O]c1cccc(C(=O)OCC(=O)O)c1 + [H] (hydrogen atom) | 373 |
| C-O | [CH2]C(=O)O + [O]C(=O)c1cccc(O)c1 | 346 |

OCCC1SCCS1

| bond | radicals formed | enthalpy of homolysis (kJ/mol) |
| --- | --- | --- |
| O-H | [O]CCC1SCCS1 + [H] (hydrogen atom) | 440 |
| C-H | OC[CH]C1SCCS1 + [H] (hydrogen atom) | 411 |
| C-O | [OH] (hydroxyl radical) + [CH2]CC1SCCS1 | 395 |
| C-H | O[CH]CC1SCCS1 + [H] (hydrogen atom) | 390 |
| C-H | OCCC1S[CH]CS1 + [H] (hydrogen atom) | 383 |
| C-C | [CH2]O + [CH2]C1SCCS1 | 362 |
| C-H | OCC[C]1SCCS1 + [H] (hydrogen atom) | 359 |

CSc1ccc2c(F)c[nH]c2c1

| bond | radicals formed | enthalpy of homolysis (kJ/mol) |
| --- | --- | --- |
| C-F | CSc1ccc2[c]c[nH]c2c1 + [F] (fluorine atom) | 532 |
| C-H | CSc1ccc2c(F)[c][nH]c2c1 + [H] (hydrogen atom) | 506 |
| C-H | CSc1c[c]c2c(F)c[nH]c2c1 + [H] (hydrogen atom) | 476 |
| C-H | CSc1[c]c2[nH]cc(F)c2cc1 + [H] (hydrogen atom) | 473 |
| C-H | CSc1[c]cc2c(F)c[nH]c2c1 + [H] (hydrogen atom) | 471 |
| C-H | [CH2]Sc1ccc2c(F)c[nH]c2c1 + [H] (hydrogen atom) | 389 |
| C-S | C[S] + Fc1c[nH]c2c[c]ccc12 | 360 |
| N-H | CSc1ccc2c(c1)[N]C=C2F + [H] (hydrogen atom) | 359 |
| C-S | [CH3] (methyl radical) + Fc1c[nH]c2cc([S])ccc12 | 270 |

C#CC(Cc1ccc(OC)cc1)N=O

| bond | radicals formed | enthalpy of homolysis (kJ/mol) |
| --- | --- | --- |
| C-H | [C]#CC(Cc1ccc(OC)cc1)N=O + [H] (hydrogen atom) | 559 |
| C-H | C#CC(Cc1c[c]c(OC)cc1)N=O + [H] (hydrogen atom) | 471 |
| C-H | C#CC(Cc1[c]cc(OC)cc1)N=O + [H] (hydrogen atom) | 471 |
| C-O | C#CC(Cc1cc[c]cc1)N=O + C[O] (methoxy radical) | 427 |
| C-H | C#CC(Cc1ccc(O[CH2])cc1)N=O + [H] (hydrogen atom) | 409 |
| C-C | [C]#C + COc1ccc(C[CH]N=O)cc1 | 385 |
| C-H | C#CC([CH]c1ccc(OC)cc1)N=O + [H] (hydrogen atom) | 367 |
| C-H | C#C[C](Cc1ccc(OC)cc1)N=O + [H] (hydrogen atom) | 276 |
| C-O | C#CC(Cc1ccc([O])cc1)N=O + [CH3] (methyl radical) | 271 |
| C-C | C#C[CH]N=O + [CH2]c1ccc(OC)cc1 | 193 |
| C-N | C#C[CH]Cc1ccc(OC)cc1 + [N]=O | 114 |

NCOC(=O)c1cccc(F)c1

| bond | radicals formed | enthalpy of homolysis (kJ/mol) |
| --- | --- | --- |
| C-F | NCOC(=O)c1c[c]ccc1 + [F] (fluorine atom) | 523 |
| C-H | NCOC(=O)c1[c]c(F)ccc1 + [H] (hydrogen atom) | 486 |
| C-H | NCOC(=O)c1cc[c]c(F)c1 + [H] (hydrogen atom) | 483 |
| C-H | NCOC(=O)c1[c]ccc(F)c1 + [H] (hydrogen atom) | 480 |
| C-H | NCOC(=O)c1c[c]cc(F)c1 + [H] (hydrogen atom) | 474 |
| C-C | NCO[C]=O + Fc1c[c]ccc1 | 444 |
| N-H | [NH]COC(=O)c1cccc(F)c1 + [H] (hydrogen atom) | 434 |
| C-O | NC[O] + O=[C]c1cccc(F)c1 | 419 |
| C-H | N[CH]OC(=O)c1cccc(F)c1 + [H] (hydrogen atom) | 405 |
| C-N | [NH2] (amino radical) + [CH2]OC(=O)c1cccc(F)c1 | 379 |
| C-O | [CH2]N + [O]C(=O)c1cccc(F)c1 | 368 |

CC(C)(C)CSCBr

| bond | radicals formed | enthalpy of homolysis (kJ/mol) |
| --- | --- | --- |
| C-H | [CH2]C(C)(C)CSCBr + [H] (hydrogen atom) | 427 |
| C-H | CC(C)(C)[CH]SCBr + [H] (hydrogen atom) | 394 |
| C-H | CC(C)(C)CS[CH]Br + [H] (hydrogen atom) | 387 |
| C-C | [CH3] (methyl radical) + C[C](C)CSCBr | 356 |
| C-C | C[C](C)C (tert-butyl radical) + [CH2]SCBr | 338 |
| C-S | [CH2]C(C)(C)C + [S]CBr | 319 |
| C-S | CC(C)(C)C[S] + [CH2]Br | 302 |
| C-Br | [CH2]SCC(C)(C)C + [Br] (bromine atom) | 262 |

O=C(CCCO)CC(O)Cl

| bond | radicals formed | enthalpy of homolysis (kJ/mol) |
| --- | --- | --- |
| O-H | [O]C(Cl)CC(=O)CCCO + [H] (hydrogen atom) | 451 |
| O-H | [O]CCCC(=O)CC(O)Cl + [H] (hydrogen atom) | 438 |
| C-H | O=C(C[CH]CO)CC(O)Cl + [H] (hydrogen atom) | 412 |
| C-O | O=C(C[CH]Cl)CCCO + [OH] (hydroxyl radical) | 412 |
| C-H | O=C(CCCO)C[C](O)Cl + [H] (hydrogen atom) | 399 |
| C-H | O=C(CC[CH]O)CC(O)Cl + [H] (hydrogen atom) | 399 |
| C-O | [CH2]CCC(=O)CC(O)Cl + [OH] (hydroxyl radical) | 399 |
| C-H | O=C([CH]C(O)Cl)CCCO + [H] (hydrogen atom) | 394 |
| C-H | O=C([CH]CCO)CC(O)Cl + [H] (hydrogen atom) | 384 |
| C-C | O=[C]CC(O)Cl + [CH2]CCO | 369 |
| C-C | [CH2]CC(=O)CC(O)Cl + [CH2]O | 366 |
| C-C | O=[C]CCCO + [CH2]C(O)Cl | 361 |
| C-C | [CH2]C(=O)CC(O)Cl + [CH2]CO | 357 |
| C-C | [CH2]C(=O)CCCO + O[CH]Cl | 356 |
| C-Cl | O=C(C[CH]O)CCCO + [Cl] (chlorine atom) | 348 |